Computed isomers (isolated molecules, 298.15 K)

C7H9NO4 (±2 kJ/mol):

isomer: relative enthalpy (kJ/mol)
O=C[C@H]1C(=O)NC(=O)[C@@H]1CCO: 0
CC(=O)N[C@H]1C[C@@H](C=O)C(=O)O1: 0
COC(=O)[C@H](O)C(=O)CCC#N: 85
CC(=O)N[C@H](O)/C=C/C(=O)C=O: 120
CCOCOC(=O)c1ncco1: 140
NC(=O)[C@H](O)/C=C\C(=O)[C@@H]1CO1: 184
CC#CN[C@H](C(=O)O)C(=O)OC: 200
CC#C[C@H](NOC(C)=O)C(=O)O: 287
CC(=O)OC1=CCC[C@H]1[N+](=O)[O-]: 323
O=C1O[C@H]([N+](=O)[O-])C[C@H]1C1CC1: 366
C=CC/C=C/C(=O)OC[N+](=O)[O-]: 410
C#CC[C@H](O)CC(=O)C[N+](=O)[O-]: 499

C10H9ClFN (±1 kJ/mol):

FC/C=C\C=N\c1ccc(Cl)cc1: 0
FC/C=C/C=N\c1ccc(Cl)cc1: 3
FC/C=C\C=N/c1ccc(Cl)cc1: 15

C15H22N8S (±1.4 kJ/mol):

CN(c1c[nH]c(SC[C@@H]2N[C@@H]3CCCC[C@@H]3N2)n1)c1ncncn1: 0
CN(c1c[nH]c(SCC2N[C@H]3CCCC[C@@H]3N2)n1)c1ncncn1: 2
CN(c1c[nH]c(SC[C@H]2N[C@@H]3CCCC[C@@H]3N2)n1)c1ncncn1: 5

C11H22N2 (±2 kJ/mol):

CC[C@H]1C[C@H]2CCCCC[C@@]2(N)N1: 0
CC[C@]1(C)C[C@@H]2NCC[C@H]2CN1C: 67
CN(C)CN[C@H]1CC[C@@H]2CCC[C@@H]21: 70
NC[C@H]1CCC[C@H]2C[C@H](N)[C@H]2CC1: 93
C=CNCC1(N(C)C)CCCCC1: 118
C=C([C@H](C)CNC)[C@@]1(C)CCCN1: 119

C16H17NO3S (±4 kJ/mol):

CC(C)(CS(N)(=O)=O)c1cccc2c1oc1ccccc12: 0
CC(=O)c1ccc2c(S[C@H]3CCOC3)cc(CO)nc2c1: 74
CS(=O)(=O)c1cccc(/C=C\c2cncc(CCO)c2)c1: 125
C=Cc1c(OCC)cccc1Oc1nc2c(s1)C[C@H](O)C2: 187

C14H17N5O5 (±4 kJ/mol):

COC(=O)c1nocc1NC(=O)NCC(=O)NC1(C#N)CCCC1: 0
CC(C)(CC#N)N(N)c1cnc(C(=O)O)cc1[C@H](N)C(=O)OC=O: 5
COC(=O)c1nnn(C)c1CCOC(=O)Oc1ncccc1CN: 12
Nc1cc(CO)cc2nc([C@H](O)c3[nH]cnc3OCCNO)oc12: 147
Cc1c(C(=O)Nc2nnno2)ccc(CCO)c1[C@H](/C=N/O)CO: 309

C19H28 (±1.2 kJ/mol):

C[C@H](c1ccc(C(C)(C)C)cc1)[C@@]12CCC[C@@H]1CC2: 0
C[C@H](c1ccc(C(C)(C)C)cc1)[C@]12CCC[C@H]1CC2: 1
C[C@H](c1ccc(C(C)(C)C)cc1)[C@]12CCC[C@@H]1CC2: 119
C[C@H](c1ccc(C(C)(C)C)cc1)[C@@]12CCC[C@H]1CC2: 119

C4H3N3O3S (±2 kJ/mol):

O=C(O)NC(=O)c1cnsn1: 0
CC(=O)OC(=O)c1nnns1: 221
O=C(O)c1nnc(/C=N/O)s1: 282
NC(=O)c1nc([N+](=O)[O-])cs1: 323
NC(=O)c1csc([N+](=O)[O-])n1: 334
CS(=O)(=O)c1nc(C#N)no1: 367
CC(=O)c1nsc([N+](=O)[O-])n1: 425
O=[N+]([O-])c1cnnc(S)c1O: 473